**Conformers (computed, gas phase, atoms numbered as in the SMILES, hydrogens last, machine-learned potential, ±0.4 kJ/mol)**

**NC[C@H]1C[C@@H]2CSCN[C@H]2C1**

| conformer | shape | relative energy (kJ/mol) |
| --- | --- | --- |
| 1 | H12-N1-C2-C3 -176°; N1-C2-C3-C4 66°; C4 on C5 equatorial; C11 on C10 equatorial | 0.0 |
| 2 | H12-N1-C2-C3 -177°; N1-C2-C3-C4 179°; C4 on C5 equatorial; C11 on C10 equatorial | 1.2 |
| 3 | H12-N1-C2-C3 -169°; N1-C2-C3-C4 -58°; C4 on C5 equatorial; C11 on C10 equatorial | 1.3 |
| 4 | H12-N1-C2-C3 66°; N1-C2-C3-C4 180°; C4 on C5 equatorial; C11 on C10 equatorial | 11.1 |
| 5 | H12-N1-C2-C3 -57°; N1-C2-C3-C4 -178°; C4 on C5 equatorial; C11 on C10 equatorial | 11.7 |

**NC[C@H]1C[C@@H]2CSCN[C@@H]2C1**

| conformer | shape | relative energy (kJ/mol) |
| --- | --- | --- |
| 1 | H12-N1-C2-C3 64°; N1-C2-C3-C4 178°; C4 on C5 axial; C11 on C10 equatorial | 0.0 |
| 2 | H12-N1-C2-C3 -60°; N1-C2-C3-C4 -179°; C4 on C5 axial; C11 on C10 equatorial | 0.5 |
| 3 | H12-N1-C2-C3 -57°; N1-C2-C3-C4 65°; C4 on C5 axial; C11 on C10 equatorial | 0.5 |
| 4 | H12-N1-C2-C3 75°; N1-C2-C3-C4 -57°; C4 on C5 axial; C11 on C10 equatorial | 0.7 |
| 5 | H12-N1-C2-C3 -62°; N1-C2-C3-C4 -59°; C4 on C5 axial; C11 on C10 equatorial | 2.9 |

**O/N=C(\[SiH3])COC(F)(F)F**

| conformer | shape | relative energy (kJ/mol) |
| --- | --- | --- |
| 1 | H11-O1-N2-C3 -179°; N2-C3-C5-O6 -122°; C3-C5-O6-C7 -172°; C5-O6-C7-F8 -179° | 0.0 |
| 2 | H11-O1-N2-C3 -178°; N2-C3-C5-O6 -128°; C3-C5-O6-C7 75°; C5-O6-C7-F8 172° | 2.1 |
| 3 | H11-O1-N2-C3 -179°; N2-C3-C5-O6 1°; C3-C5-O6-C7 -101°; C5-O6-C7-F8 173° | 11.6 |

**CC(C)[C@H]1CCC[C@H]1O**

| conformer | shape | relative energy (kJ/mol) |
| --- | --- | --- |
| 1 | C1-C2-C4-C5 -176°; C7-C8-O9-H25 -60° | 0.0 |
| 2 | C1-C2-C4-C5 -177°; C7-C8-O9-H25 56° | 3.6 |
| 3 | C1-C2-C4-C5 -48°; C7-C8-O9-H25 -58° | 11.1 |
| 4 | C1-C2-C4-C5 -172°; C7-C8-O9-H25 -179° | 14.4 |
| 5 | C1-C2-C4-C5 165°; C7-C8-O9-H25 -168° | 17.2 |

**CP(C)N[C@H]1CC[C@H](C(N)=O)C1**

| conformer | shape | relative energy (kJ/mol) |
| --- | --- | --- |
| 1 | C1-P2-N4-C5 -63°; P2-N4-C5-C6 148°; C7-C8-C9-N10 88°; C8-C9-N10-H26 -174° | 0.0 |
| 2 | C1-P2-N4-C5 102°; P2-N4-C5-C6 -178°; C7-C8-C9-N10 144°; C8-C9-N10-H26 176° | 4.8 |
| 3 | C1-P2-N4-C5 88°; P2-N4-C5-C6 66°; C7-C8-C9-N10 86°; C8-C9-N10-H26 -172° | 5.2 |
| 4 | C1-P2-N4-C5 87°; P2-N4-C5-C6 65°; C7-C8-C9-N10 129°; C8-C9-N10-H26 -7° | 6.1 |

**C/N=C(\Cc1cccs1)c1ccc(N)cc1**

| conformer | shape | relative energy (kJ/mol) |
| --- | --- | --- |
| 1 | N2-C3-C4-C5 -92°; C3-C4-C5-C6 13°; N2-C3-C10-C11 -15°; C12-C13-N14-H27 158° | 0.0 |
| 2 | N2-C3-C4-C5 93°; C3-C4-C5-C6 -15°; N2-C3-C10-C11 14°; C12-C13-N14-H27 156° | 0.2 |
| 3 | N2-C3-C4-C5 84°; C3-C4-C5-C6 -129°; N2-C3-C10-C11 -171°; C12-C13-N14-H27 26° | 4.0 |